# Reaction energies (calculated, gas phase, 298.15 K, from a machine-learned potential, ±0.03 eV)

reaction	type	reaction enthalpy (eV)
CC(C)c1ccc(-c2ccccc2)s1 + chlorine (ClCl) → CC(C)c1sc(-c2ccccc2)cc1Cl + hydrogen chloride (Cl)	chlorination of the aromatic ring	-1.248
CC(=O)OC1COC(CN)C1 + chlorine (ClCl) → CC(=O)OC1CC(CN)OC1Cl + hydrogen chloride (Cl)	chlorination of a saturated carbon	-1.479
O=Cc1ccnc(Br)n1 + hydrogen peroxide (OO) → O=C(O)c1ccnc(Br)n1 + water (O)	oxidation of the C(=O)-H group with hydrogen peroxide	-3.791